Computed positions (Å), relaxed molecules. Atoms in the order of the SMILES, hydrogens last

Positions:
C1 -2.831 -0.530 1.093
C2 -1.793 -0.074 1.793
O3 -0.777 0.722 1.367
C4 -0.869 1.244 0.048
C5 -0.455 0.266 -1.006
C6 0.156 -0.898 -0.774
P7 0.670 -1.991 -2.124
C8 2.430 -2.228 -1.639
C9 0.001 -3.576 -1.475
P10 0.178 2.781 -0.109
C11 -0.463 3.710 1.336
C12 1.745 2.142 0.597
H13 -3.558 -1.143 1.602
H14 -2.973 -0.334 0.042
H15 -1.657 -0.315 2.838
H16 -1.899 1.571 -0.137
H17 -0.646 0.581 -2.027
H18 0.344 -1.201 0.254
H19 2.867 -3.021 -2.247
H20 2.986 -1.311 -1.828
H21 2.527 -2.496 -0.585
H22 -1.084 -3.574 -1.554
H23 0.385 -4.402 -2.075
H24 0.281 -3.737 -0.433
H25 0.151 4.599 1.478
H26 -1.483 4.036 1.138
H27 -0.445 3.109 2.244
H28 2.441 2.975 0.701
H29 1.590 1.677 1.569
H30 2.184 1.416 -0.085

Bonds of each atom but hydrogen, with their lengths:
C1: C2 1.332, H13 1.079, H14 1.079
C2: C1 1.332, O3 1.359, H15 1.081
O3: C2 1.359, C4 1.422
C4: O3 1.422, C5 1.496, P10 1.866, H16 1.096
C5: C4 1.496, C6 1.335, H17 1.085
C6: C5 1.335, P7 1.811, H18 1.088
P7: C6 1.811, C8 1.841, C9 1.839
C8: P7 1.841, H19 1.091, H20 1.089, H21 1.092
C9: P7 1.839, H22 1.088, H23 1.091, H24 1.091
P10: C4 1.866, C11 1.834, C12 1.834
C11: P10 1.834, H25 1.090, H26 1.089, H27 1.089
C12: P10 1.834, H28 1.090, H29 1.089, H30 1.089

Double bonds: C1=C2, C5=C6

C4 [C@H]: H16, C5, P10 anticlockwise seen from O3
C5=C6 E: C4 and P7 on opposite sides

SMILES: C=CO[C@H](/C=C/P(C)C)P(C)C

---

Positions:
C1 -1.878 0.896 -1.009
C2 -0.738 1.497 -1.341
C3 0.628 0.963 -1.035
C4 1.303 0.470 -2.292
F5 2.629 0.178 -2.031
O6 0.571 -0.164 -0.149
C7 0.656 0.111 1.161
O8 0.778 1.208 1.630
C9 0.596 -1.159 1.979
C10 -0.802 -1.716 2.087
F11 -1.666 -0.801 2.533
F12 -1.266 -2.159 0.913
F13 -0.828 -2.745 2.938
H14 -1.890 -0.038 -0.467
H15 -2.828 1.338 -1.270
H16 -0.750 2.434 -1.883
H17 1.240 1.737 -0.572
H18 0.815 -0.435 -2.650
H19 1.268 1.241 -3.062
H20 1.224 -1.926 1.534
H21 0.938 -0.930 2.985

Bonds of each atom but hydrogen, with their lengths:
C1: C2 1.331, H14 1.080, H15 1.080
C2: C1 1.331, C3 1.498, H16 1.083
C3: C2 1.498, C4 1.510, O6 1.435, H17 1.090
C4: C3 1.510, F5 1.383, H18 1.089, H19 1.090
F5: C4 1.383
O6: C3 1.435, C7 1.341
C7: O6 1.341, O8 1.199, C9 1.512
O8: C7 1.199
C9: C7 1.512, C10 1.509, H20 1.087, H21 1.087
C10: C9 1.509, F11 1.335, F12 1.338, F13 1.336
F11: C10 1.335
F12: C10 1.338
F13: C10 1.336

Double bonds: C1=C2, C7=O8

C3 [C@H]: H17, C4, O6 anticlockwise seen from C2

SMILES: C=C[C@H](CF)OC(=O)CC(F)(F)F

---

Positions:
C1 -0.960 -3.607 0.363
C2 -1.093 -2.149 -0.048
C3 0.173 -1.632 -0.735
C4 0.054 -0.175 -1.114
N5 -0.324 0.243 -2.263
C6 -0.639 -0.726 -3.300
C7 0.358 0.845 -0.078
C8 0.713 0.505 1.229
C9 0.985 1.480 2.182
C10 0.912 2.831 1.853
N11 1.243 3.814 2.784
C12 0.560 3.182 0.544
C13 0.286 2.207 -0.396
H14 -0.138 -3.739 1.068
H15 -1.871 -3.970 0.839
H16 -0.759 -4.240 -0.503
H17 -1.941 -2.026 -0.725
H18 -1.308 -1.531 0.826
H19 1.031 -1.777 -0.077
H20 0.366 -2.226 -1.628
H21 -1.101 -0.203 -4.133
H22 0.267 -1.210 -3.670
H23 -1.325 -1.506 -2.962
H24 0.778 -0.530 1.529
H25 1.260 1.187 3.187
H26 0.819 4.710 2.612
H27 1.138 3.533 3.744
H28 0.508 4.228 0.270
H29 0.010 2.480 -1.404

Bonds of each atom but hydrogen, with their lengths:
C1: C2 1.521, H14 1.091, H15 1.090, H16 1.091
C2: C1 1.521, C3 1.530, H17 1.092, H18 1.092
C3: C2 1.530, C4 1.510, H19 1.091, H20 1.090
C4: C3 1.510, N5 1.280, C7 1.485
N5: C4 1.280, C6 1.454
C6: N5 1.454, H21 1.087, H22 1.092, H23 1.092
C7: C4 1.485, C8 1.396, C13 1.400
C8: C7 1.396, C9 1.390, H24 1.080
C9: C8 1.390, C10 1.392, H25 1.082
C10: C9 1.392, N11 1.394, C12 1.400
N11: C10 1.394, H26 1.006, H27 1.006
C12: C10 1.400, C13 1.382, H28 1.083
C13: C7 1.400, C12 1.382, H29 1.080

Double bond: C4=N5
Aromatic bonds: C7:C8, C7:C13, C8:C9, C9:C10, C10:C12, C12:C13

C4=N5 E: C7 and C6 on opposite sides

SMILES: CCC/C(=N\C)c1ccc(N)cc1

---

Positions:
O1 0.273 -1.515 -1.094
C2 0.409 -0.154 -1.102
F3 1.716 0.188 -1.454
C4 0.188 0.455 0.274
O5 1.022 -0.225 1.204
C6 -1.226 0.264 0.778
Cl7 -2.366 1.212 -0.206
H8 0.694 -1.836 -0.287
H9 -0.248 0.255 -1.863
H10 0.426 1.519 0.233
H11 1.932 0.001 0.995
H12 -1.301 0.614 1.803
H13 -1.522 -0.779 0.719

Bonds of each atom but hydrogen, with their lengths:
O1: C2 1.368, H8 0.965
C2: O1 1.368, F3 1.396, C4 1.521, H9 1.085
F3: C2 1.396
C4: C2 1.521, O5 1.422, C6 1.513, H10 1.091
O5: C4 1.422, H11 0.961
C6: C4 1.513, Cl7 1.779, H12 1.086, H13 1.086
Cl7: C6 1.779

C2 [C@H]: H9, F3, C4 anticlockwise seen from O1
C4 [C@H]: H10, O5, C6 anticlockwise seen from C2

SMILES: O[C@H](F)[C@H](O)CCl